Effects of one substituent (computed, gas phase, 298.15 K, machine-learned potential, ±2 kJ/mol)

**Bond dissociation enthalpy**

{"substituent": "amino", "molecule": "CC(=O)CCCN", "product": "[CH2]CC(C)=O + [CH2]N", "bond_dissociation_enthalpy_kj_per_mol": 349}
{"substituent": "hydroxy", "molecule": "CC(=O)CCCO", "product": "[CH2]CC(C)=O + [CH2]O", "bond_dissociation_enthalpy_kj_per_mol": 368}
{"substituent": "hydroxymethyl", "molecule": "CC(=O)CCCCO", "product": "[CH2]CC(C)=O + [CH2]CO", "bond_dissociation_enthalpy_kj_per_mol": 383}
{"substituent": "trifluoromethyl", "molecule": "CC(=O)CCCC(F)(F)F", "product": "[CH2]CC(C)=O + [CH2]C(F)(F)F", "bond_dissociation_enthalpy_kj_per_mol": 390}
{"substituent": "methylsulfonyl", "molecule": "CC(=O)CCCS(C)(=O)=O", "product": "[CH2]CC(C)=O + [CH2]S(C)(=O)=O", "bond_dissociation_enthalpy_kj_per_mol": 398}

{"substituent": "benzyl", "molecule": "CC(C)(C)c1ccc(Cc2ccccc2)nc1", "product": "CC(C)(C)c1[c]nc(Cc2ccccc2)cc1 + [H]", "bond_dissociation_enthalpy_kj_per_mol": 439}
{"substituent": "acetamido", "molecule": "CC(=O)Nc1ccc(C(C)(C)C)cn1", "product": "CC(=O)Nc1ccc(C(C)(C)C)[c]n1 + [H]", "bond_dissociation_enthalpy_kj_per_mol": 444}
{"substituent": "carbamoyl", "molecule": "CC(C)(C)c1ccc(C(N)=O)nc1", "product": "CC(C)(C)c1[c]nc(C(N)=O)cc1 + [H]", "bond_dissociation_enthalpy_kj_per_mol": 445}
{"substituent": "trifluoromethyl", "molecule": "CC(C)(C)c1ccc(C(F)(F)F)nc1", "product": "CC(C)(C)c1[c]nc(C(F)(F)F)cc1 + [H]", "bond_dissociation_enthalpy_kj_per_mol": 445}
{"substituent": "fluoro", "molecule": "CC(C)(C)c1ccc(F)nc1", "product": "CC(C)(C)c1[c]nc(F)cc1 + [H]", "bond_dissociation_enthalpy_kj_per_mol": 447}

**Proton affinity**

{"substituent": "nitro", "molecule": "NCc1ncc([N+](=O)[O-])cn1", "product": "NCc1ncc([N+](=O)[O-])c[nH+]1", "proton_affinity_kj_per_mol": 896}
{"substituent": "trifluoromethyl", "molecule": "NCc1ncc(C(F)(F)F)cn1", "product": "NCc1ncc(C(F)(F)F)c[nH+]1", "proton_affinity_kj_per_mol": 914}
{"substituent": "formyl", "molecule": "NCc1ncc(C=O)cn1", "product": "NCc1ncc(C=O)c[nH+]1", "proton_affinity_kj_per_mol": 925}
{"substituent": "methyl", "molecule": "Cc1cnc(CN)nc1", "product": "Cc1cnc(CN)[nH+]c1", "proton_affinity_kj_per_mol": 960}
{"substituent": "cyclopropyl", "molecule": "NCc1ncc(C2CC2)cn1", "product": "NCc1ncc(C2CC2)c[nH+]1", "proton_affinity_kj_per_mol": 967}